Computed bond lengths and angles of CS(=O)(=O)[C@H]1CC[C@H](C(F)(F)F)SC1 (isolated molecules, atoms numbered as in the SMILES, hydrogens last)

bond,length (Å)
C1-S2,1.768
S2=O3,1.436
S2=O4,1.434
S2-C5,1.794
C5-C6,1.528
C6-C7,1.525
C7-C8,1.524
C8-C9,1.515
C9-F10,1.336
C9-F11,1.339
C9-F12,1.334
C8-S13,1.815
S13-C14,1.806
C14-C5,1.521

angle,value (degrees)
C1-S2-O3,108.1
C1-S2-O4,107.4
C1-S2-C5,104.5
O3-S2-O4,120.1
O3-S2-C5,108.1
O4-S2-C5,107.6
S2-C5-C6,107.4
S2-C5-C14,110.9
C6-C5-C14,112.0
C5-C6-C7,112.1
C6-C7-C8,112.3
C7-C8-C9,111.2
C7-C8-S13,112.0
C9-C8-S13,108.8